# Reaction enthalpies from bond strengths, calculated (isolated molecules, 298.15 K, bond dissociation enthalpies in kJ/mol, machine-learned potential, ±2 kJ/mol)

OCC=Cc1ccncc1 + O → OC=Cc1ccncc1 + CO; broken C-C in OCC=Cc1ccncc1 409.3, O-H in O 496.4; formed C-O in OC=Cc1ccncc1 458.1, C-H in CO 401.6; ΔH 905.7 - 859.7 = 46.0 kJ/mol